## Conformers of C=CC(C=C)OC(=O)CC (calculated, gas phase, atoms numbered as in the SMILES, hydrogens last, from a machine-learned potential, ±0.4 kJ/mol)

conformer	shape	ΔE (kJ/mol)
1	C1-C2-C3-C4 -119°; C2-C3-C4-C5 -122°; C2-C3-O6-C7 152°; C3-O6-C7-O8 -3°; O6-C7-C9-C10 175°	0.00
2	C1-C2-C3-C4 17°; C2-C3-C4-C5 -125°; C2-C3-O6-C7 151°; C3-O6-C7-O8 -4°; O6-C7-C9-C10 174°	0.79
3	C1-C2-C3-C4 113°; C2-C3-C4-C5 115°; C2-C3-O6-C7 147°; C3-O6-C7-O8 -1°; O6-C7-C9-C10 176°	1.49
4	C1-C2-C3-C4 -118°; C2-C3-C4-C5 10°; C2-C3-O6-C7 156°; C3-O6-C7-O8 0°; O6-C7-C9-C10 -177°	2.31
5	C1-C2-C3-C4 123°; C2-C3-C4-C5 119°; C2-C3-O6-C7 86°; C3-O6-C7-O8 4°; O6-C7-C9-C10 82°	2.99